Isomers of C5H10N2O5, calculated (isolated molecules, 298.15 K, ±0.5 kcal/mol)

isomer,enthalpy above the lowest of these (kcal/mol)
CC(=O)N[C@@H](O)[C@@H](O)C[N+](=O)[O-],0.0
CN(C)COC(=O)OC[N+](=O)[O-],18.9
CC(=O)NCOCOC[N+](=O)[O-],18.9
COC(C[N+](=O)[O-])(OC)C(N)=O,19.8
CN(C)[C@@H](O)C(=O)OC[N+](=O)[O-],24.7